## Calculated isomers (isolated molecules, 298.15 K)

### C12H16N6OS2 (±1.3 kJ/mol)

isomer: ΔH relative to the lowest isomer listed (kJ/mol)
CN1C[C@](/N=C/c2ccc(O)[nH]2)(NN)[C@H](S)c2nscc21: 0.0
CN1C[C@](/N=C/c2ccc(O)[nH]2)(NN)[C@@H](S)c2nscc21: 0.1
CN1C[C@](/N=C\c2ccc(O)[nH]2)(NN)[C@@H](S)c2nscc21: 13.8
CN1C[C@](/N=C\c2ccc(O)[nH]2)(NN)[C@H](S)c2nscc21: 25.8

### C13H16N2O2 (±1.1 kJ/mol)

O=C(Nc1ccccc1)N[C@]12C[C@H]1CCCO2: 0.0
O=C(Nc1ccccc1)N[C@]12C[C@@H]1CCCO2: 151.3

### C18H26BrNOP2 (±1.4 kJ/mol)

CP(C)[C@H]1C[C@]2(P(C)C)COC[C@@H](/N=C/c3ccccc3Br)[C@H]12: 0.0
CP(C)[C@H]1C[C@@]2(P(C)C)COC[C@H](/N=C/c3ccccc3Br)[C@H]12: 57.6
CP(C)[C@H]1C[C@]2(P(C)C)COC[C@@H](/N=C/c3ccccc3Br)[C@@H]12: 67.7
CP(C)[C@H]1C[C@]2(P(C)C)COC[C@H](/N=C\c3ccccc3Br)[C@@H]12: 100.6

### C11H12ClNO (±1 kJ/mol)

CC[C@H]1C(=O)N[C@@H]1c1ccc(Cl)cc1: 0.0
CC[C@H]1C(=O)N[C@H]1c1ccc(Cl)cc1: 2.0

### C4H6F3N (±0.8 kJ/mol)

N[C@H]1C[C@@H]1C(F)(F)F: 0.0
N[C@H]1C[C@H]1C(F)(F)F: 11.6

### C5H6F2O2 (±0.8 kJ/mol)

CC(=O)O/C=C/C(F)F: 0.0
CC(=O)O/C=C\C(F)F: 2.6

### C7H9NO5 (±1 kJ/mol)

COC(=O)[C@H]1C(=O)N[C@@H]1CC(=O)O: 0.0
COC(=O)[C@H]1C(=O)N[C@H]1CC(=O)O: 4.2

### C7H8N2O3S (±2 kJ/mol)

C[S@](=O)N(C(=O)O)c1ccncc1: 0.0
CC(=O)c1ccnc(S(C)(=O)=O)n1: 38.8
CS(=O)(=O)c1ccnc([C@H]2CO2)n1: 148.4
CS(=O)(=O)c1nccc([C@H]2CO2)n1: 157.0